## Calculated effects of one substituent (gas phase, 298.15 K, ±2 kJ/mol)

### Bond dissociation enthalpy

substituent: molecule; product; bond dissociation enthalpy (kJ/mol)
- bromo: OC(CBr)CC1CC1; O[CH]CC1CC1 + [CH2]Br; 366
- hydroxy: OCC(O)CC1CC1; [CH2]O + O[CH]CC1CC1; 356
- tert-butyl: CC(C)(C)CC(O)CC1CC1; [CH2]C(C)(C)C + O[CH]CC1CC1; 356
- phenyl: OC(Cc1ccccc1)CC1CC1; O[CH]CC1CC1 + [CH2]c1ccccc1; 316
- acetoxy: CC(=O)OCC(O)CC1CC1; [CH2]OC(C)=O + O[CH]CC1CC1; 363
- nitro: O=[N+]([O-])CC(O)CC1CC1; [CH2][N+](=O)[O-] + O[CH]CC1CC1; 369
- ethynyl: C#CCC(O)CC1CC1; C#C[CH2] + O[CH]CC1CC1; 320
- dimethylamino: CN(C)CC(O)CC1CC1; [CH2]N(C)C + O[CH]CC1CC1; 333
- methylsulfonyl: CS(=O)(=O)CC(O)CC1CC1; [CH2]S(C)(=O)=O + O[CH]CC1CC1; 381
- carbamoyl: NC(=O)CC(O)CC1CC1; [CH2]C(N)=O + O[CH]CC1CC1; 359
- methoxy: COCC(O)CC1CC1; [CH2]OC + O[CH]CC1CC1; 354
- formyl: O=CCC(O)CC1CC1; [CH2]C=O + O[CH]CC1CC1; 340
- chloro: OC(CCl)CC1CC1; O[CH]CC1CC1 + [CH2]Cl; 361
- isopropyl: CC(C)CC(O)CC1CC1; [CH2]C(C)C + O[CH]CC1CC1; 362
- ethyl: CCCC(O)CC1CC1; [CH2]CC + O[CH]CC1CC1; 361
- aminomethyl: NCCC(O)CC1CC1; [CH2]CN + O[CH]CC1CC1; 371
- methyl: CCC(O)CC1CC1; [CH2]C + O[CH]CC1CC1; 360
- peroxycarboxy: O=C(CC(O)CC1CC1)OO; [CH2]C(=O)OO + O[CH]CC1CC1; 352
- methoxycarbonyl: COC(=O)CC(O)CC1CC1; [CH2]C(=O)OC + O[CH]CC1CC1; 356
- vinyl: C=CCC(O)CC1CC1; [CH2]C=C + O[CH]CC1CC1; 303

substituent: molecule; product; bond dissociation enthalpy (kJ/mol)
- benzyl: S=C(Br)CCc1ccccc1; S=C(Br)[CH]Cc1ccccc1 + [H]; 346
- methylsulfonyl: CS(=O)(=O)CC(=S)Br; CS(=O)(=O)[CH]C(=S)Br + [H]; 378
- phenyl: S=C(Br)Cc1ccccc1; S=C(Br)[CH]c1ccccc1 + [H]; 330
- amino: NCC(=S)Br; N[CH]C(=S)Br + [H]; 276
- H: CC(=S)Br; [CH2]C(=S)Br + [H]; 361
- hydroxymethyl: OCCC(=S)Br; OC[CH]C(=S)Br + [H]; 348

### Deprotonation enthalpy

substituent: molecule; product; deprotonation enthalpy (kJ/mol)
- acetamido: CC(=O)NCC(=O)CO; CC(=O)N[CH-]C(=O)CO; 1443
- benzyl: O=C(CO)CCc1ccccc1; O=C([CH-]Cc1ccccc1)CO; 1476
- fluoro: O=C(CO)CF; O=C([CH-]F)CO; 1487
- 2-hydroxyethyl: O=C(CO)CCCO; O=C([CH-]CCO)CO; 1450
- trimethylsilyl: C[Si](C)(C)CC(=O)CO; C[Si](C)(C)[CH-]C(=O)CO; 1463
- 4-methoxyphenyl: COc1ccc(CC(=O)CO)cc1; COc1ccc([CH-]C(=O)CO)cc1; 1438
- 2-furyl: O=C(CO)Cc1ccco1; O=C([CH-]c1ccco1)CO; 1439
- mercapto: O=C(CO)CS; O=C([CH-]S)CO; 1446
- methylthio: CSCC(=O)CO; CS[CH-]C(=O)CO; 1452
- 4-cyanophenyl: N#Cc1ccc(CC(=O)CO)cc1; N#Cc1ccc([CH-]C(=O)CO)cc1; 1373
- chloro: O=C(CO)CCl; O=C([CH-]Cl)CO; 1454
- trifluoromethoxy: O=C(CO)COC(F)(F)F; O=C([CH-]OC(F)(F)F)CO; 1443
- vinyl: C=CCC(=O)CO; C=C[CH-]C(=O)CO; 1439
- cyanomethyl: N#CCCC(=O)CO; N#CC[CH-]C(=O)CO; 1442
- isopropenyl: C=C(C)CC(=O)CO; C=C(C)[CH-]C(=O)CO; 1447
- dimethylphosphino: CP(C)CC(=O)CO; CP(C)[CH-]C(=O)CO; 1452
- propynyl: CC#CCC(=O)CO; CC#C[CH-]C(=O)CO; 1440
- phenoxy: O=C(CO)COc1ccccc1; O=C([CH-]Oc1ccccc1)CO; 1463
- dihydroxyboryl: O=C(CO)CB(O)O; O=C([CH-]B(O)O)CO; 1416
- cyano: N#CCC(=O)CO; N#C[CH-]C(=O)CO; 1372